**Enthalpies of isomers (calculated, gas phase, 298.15 K)**

C7H9NO2 (±1.9 kJ/mol):

isomer: relative enthalpy (kJ/mol)
Nc1cc(O)cc(CO)c1: 0.0
C=C[C@@H]1CC(=O)N(C=O)C1: 2.2
CC(=O)CC[C@@H](C#N)C=O: 51.7
C=C[C@@H]1C(=O)N[C@H]1C(C)=O: 90.3
O[C@@H](c1ccco1)[C@@H]1CN1: 181.7
CC#CC(=O)C(=O)N(C)C: 187.2
C#CCCOC(=N)CC=O: 230.4
C#CCC(=O)/N=C\COC: 276.3

C5H11NO3 (±1.7 kJ/mol):

O=C(CCCO)NCO: 0.0
O=C(CCO)NCCO: 9.5
C[C@@H](CN)OC(=O)CO: 14.0
C[C@@H](CO)OC(=O)CN: 14.5
NCCOC(=O)CCO: 22.5
NCCC(=O)OCCO: 25.5
COCC(=O)NCCO: 55.0
COCOC(=O)CCN: 55.2
CN(C)CC(=O)OCO: 60.4
COCCOC(=O)CN: 76.0
COCC(=O)OCCN: 85.0
COCNC(=O)COC: 91.4

C8H10O (±0.8 kJ/mol):

C#C/C=C\[C@@H](C)OC=C: 0.0
C#C/C=C/[C@@H](C)OC=C: 4.9

C14H20N4O2 (±4 kJ/mol):

CC(=O)[C@@H]1N[C@]2(CC=O)C[C@@H](NCc3ncc[nH]3)C[C@H]12: 0.0
C=C[C@@H]1CCCN(C)[C@@H]1NC(=O)[C@H]1COc2[nH]cnc21: 9.8
COc1c(C)n[nH]c1CC[C@@H]1Cc2n[nH]cc2CCO1: 49.2
CCc1cc(NC[C@@H]2CCO[C@@H]3C[C@]23/C=N\O)ncn1: 139.0

C9H9F3N2O2 (±1.1 kJ/mol):

C[C@@H]1O[C@@H](OC(F)(F)F)Cc2nnccc21: 0.0
C[C@@H]1O[C@H](OC(F)(F)F)Cc2nnccc21: 6.4

C14H23F4N2O2PS (±1.4 kJ/mol):

CC[C@@H]1N[C@@]2(OC(F)(F)F)[C@H](F)[C@@H](N)SC[C@H]2[C@@]1(C(C)=O)P(C)C: 0.0
CC[C@@H]1N[C@@]2(OC(F)(F)F)[C@@H](CS[C@@H](N)[C@@H]2F)[C@@]1(C(C)=O)P(C)C: 1.3
CC[C@@H]1N[C@@]2(OC(F)(F)F)[C@H](F)[C@H](N)SC[C@H]2[C@]1(C(C)=O)P(C)C: 4.8
CC[C@@H]1N[C@@]2(OC(F)(F)F)[C@H](F)[C@@H](N)SC[C@H]2[C@]1(C(C)=O)P(C)C: 9.9